Calculated positions (Å), molecules relaxed and distorted. Atoms in the order of the SMILES, hydrogens last

O=Cc1cccc(OC(F)(F)F)c1

Relaxed:
{"atoms": ["O", "C", "C", "C", "C", "C", "C", "O", "C", "F", "F", "F", "C", "H", "H", "H", "H", "H"],
 "positions": [[1.422, -1.116, -2.804], [0.674, -0.172, -2.707], [0.071, 0.282, -1.433], [-0.782, 1.377, -1.434], [-1.352, 1.806, -0.239], [-1.066, 1.137, 0.939], [-0.208, 0.038, 0.921], [-0.013, -0.533, 2.171], [0.785, -1.612, 2.309], [0.777, -1.942, 3.585], [0.359, -2.656, 1.601], [2.042, -1.366, 1.944], [0.371, -0.403, -0.253], [0.391, 0.422, -3.593], [-0.997, 1.889, -2.363], [-2.017, 2.655, -0.222], [-1.494, 1.445, 1.882], [1.038, -1.249, -0.302]]}

6.802 eV higher:
{"atoms": ["O", "C", "C", "C", "C", "C", "C", "O", "C", "F", "F", "F", "C", "H", "H", "H", "H", "H"],
 "positions": [[1.638, -0.981, -2.922], [0.649, -0.297, -2.646], [0.139, 0.042, -1.441], [-0.691, 1.467, -1.609], [-1.345, 1.836, -0.445], [-0.984, 1.254, 0.913], [-0.146, 0.182, 1.127], [0.023, -0.609, 2.18], [0.703, -1.566, 2.4], [0.811, -1.9, 3.747], [0.248, -2.694, 1.545], [2.075, -1.082, 1.977], [0.451, -0.519, -0.269], [0.366, 0.464, -3.57], [-0.914, 1.801, -2.487], [-1.852, 2.645, -0.274], [-1.573, 1.372, 1.91], [0.934, -1.293, -0.376]]}

C=C[C@@H](OC)OC/C=C/NC(C)=O

Relaxed:
{"atoms": ["C", "C", "C", "O", "C", "O", "C", "C", "C", "N", "C", "C", "O", "H", "H", "H", "H", "H", "H", "H", "H", "H", "H", "H", "H", "H", "H", "H"],
 "positions": [[-4.039, 0.756, 1.936], [-2.888, 1.406, 1.796], [-1.549, 0.877, 2.221], [-1.687, -0.447, 2.633], [-0.506, -0.956, 3.227], [-0.576, 1.025, 1.209], [-0.864, 0.285, 0.022], [0.194, 0.594, -0.975], [1.01, -0.345, -1.457], [2.005, -0.101, -2.399], [2.836, -1.087, -2.868], [3.885, -0.623, -3.847], [2.745, -2.242, -2.503], [-4.97, 1.204, 1.618], [-4.069, -0.232, 2.37], [-2.858, 2.399, 1.363], [-1.15, 1.484, 3.042], [-0.214, -0.346, 4.086], [0.319, -0.976, 2.514], [-0.731, -1.964, 3.558], [-0.886, -0.785, 0.238], [-1.852, 0.57, -0.352], [0.288, 1.626, -1.295], [0.956, -1.379, -1.152], [2.127, 0.835, -2.74], [4.008, -1.386, -4.61], [4.831, -0.518, -3.319], [3.637, 0.328, -4.314]]}

0.791 eV higher:
{"atoms": ["C", "C", "C", "O", "C", "O", "C", "C", "C", "N", "C", "C", "O", "H", "H", "H", "H", "H", "H", "H", "H", "H", "H", "H", "H", "H", "H", "H"],
 "positions": [[-4.039, 0.756, 1.936], [-2.888, 1.406, 1.796], [-1.549, 0.877, 2.221], [-1.67, -0.288, 2.583], [-0.506, -0.956, 3.227], [-0.576, 1.025, 1.209], [-0.864, 0.285, 0.022], [0.194, 0.594, -0.975], [1.01, -0.345, -1.457], [2.005, -0.101, -2.399], [2.836, -1.087, -2.868], [3.885, -0.623, -3.847], [2.745, -2.242, -2.503], [-4.97, 1.204, 1.618], [-4.069, -0.232, 2.37], [-2.858, 2.399, 1.363], [-1.15, 1.484, 3.042], [-0.214, -0.346, 4.086], [0.319, -0.976, 2.514], [-0.731, -1.964, 3.558], [-0.886, -0.785, 0.238], [-1.852, 0.57, -0.352], [0.288, 1.626, -1.295], [0.956, -1.379, -1.152], [2.127, 0.835, -2.74], [4.008, -1.386, -4.61], [4.831, -0.518, -3.319], [3.637, 0.328, -4.314]]}

N/N=C\C=C\c1ccncc1

Relaxed:
{"atoms": ["N", "N", "C", "C", "C", "C", "C", "C", "N", "C", "C", "H", "H", "H", "H", "H", "H", "H", "H", "H"],
 "positions": [[1.204, -0.534, 3.813], [0.212, 0.425, 3.833], [-0.301, 0.774, 2.706], [0.054, 0.282, 1.388], [-0.655, 0.617, 0.294], [-0.363, 0.205, -1.078], [-1.283, 0.476, -2.09], [-1.008, 0.076, -3.392], [0.107, -0.56, -3.753], [0.991, -0.812, -2.78], [0.809, -0.457, -1.454], [1.303, -0.906, 4.744], [1.045, -1.283, 3.151], [-1.068, 1.537, 2.771], [0.933, -0.342, 1.291], [-1.534, 1.241, 0.423], [-2.208, 0.99, -1.867], [-1.717, 0.279, -4.184], [1.897, -1.322, -3.084], [1.581, -0.686, -0.733]]}

0.473 eV higher:
{"atoms": ["N", "N", "C", "C", "C", "C", "C", "C", "N", "C", "C", "H", "H", "H", "H", "H", "H", "H", "H", "H"],
 "positions": [[1.174, -0.545, 3.798], [0.194, 0.439, 3.839], [-0.316, 0.75, 2.713], [0.063, 0.295, 1.379], [-0.676, 0.615, 0.298], [-0.364, 0.218, -1.092], [-1.239, 0.438, -2.111], [-0.996, 0.085, -3.368], [0.128, -0.575, -3.74], [0.96, -0.815, -2.779], [0.812, -0.453, -1.457], [1.28, -0.921, 4.732], [1.018, -1.267, 3.161], [-1.053, 1.545, 2.784], [0.955, -0.37, 1.304], [-1.502, 1.239, 0.42], [-2.24, 0.972, -1.861], [-1.709, 0.286, -4.199], [1.902, -1.322, -3.074], [1.555, -0.689, -0.768]]}

CC(=O)CC(=O)N(C)Cc1ccco1

Relaxed:
{"atoms": ["C", "C", "O", "C", "C", "O", "N", "C", "C", "C", "C", "C", "C", "O", "H", "H", "H", "H", "H", "H", "H", "H", "H", "H", "H", "H", "H"],
 "positions": [[1.539, -1.717, 1.136], [1.016, -0.856, 2.253], [0.382, -1.305, 3.181], [1.308, 0.635, 2.154], [0.962, 1.175, 0.78], [1.838, 1.392, -0.046], [-0.355, 1.37, 0.496], [-1.457, 0.894, 1.314], [-0.676, 1.699, -0.891], [-0.725, 0.488, -1.752], [0.218, -0.18, -2.462], [-0.43, -1.336, -3.007], [-1.715, -1.28, -2.582], [-1.918, -0.177, -1.812], [2.568, -1.457, 0.895], [1.454, -2.764, 1.411], [0.952, -1.526, 0.235], [0.788, 1.145, 2.961], [2.381, 0.784, 2.264], [-1.143, 0.74, 2.339], [-2.256, 1.634, 1.302], [-1.854, -0.048, 0.929], [0.088, 2.375, -1.261], [-1.642, 2.202, -0.902], [1.247, 0.116, -2.563], [0.0, -2.098, -3.631], [-2.572, -1.908, -2.737]]}

6.439 eV higher:
{"atoms": ["C", "C", "O", "C", "C", "O", "N", "C", "C", "C", "C", "C", "C", "O", "H", "H", "H", "H", "H", "H", "H", "H", "H", "H", "H", "H", "H"],
 "positions": [[1.545, -1.785, 1.157], [1.052, -0.798, 2.231], [0.46, -1.209, 3.336], [1.337, 0.613, 1.99], [0.912, 1.136, 0.649], [1.795, 1.387, -0.012], [-0.362, 1.35, 0.613], [-1.35, 0.84, 1.34], [-0.638, 1.706, -0.951], [-0.639, 0.376, -1.738], [0.271, -0.211, -2.299], [-0.278, -1.33, -2.979], [-1.834, -1.358, -2.585], [-1.812, -0.249, -1.905], [2.553, -1.606, 0.797], [1.389, -2.743, 1.487], [0.904, -1.515, 0.237], [0.842, 1.107, 2.914], [2.287, 0.795, 2.327], [-1.084, 0.708, 2.332], [-2.291, 1.622, 1.267], [-1.742, -0.051, 0.974], [0.112, 2.401, -1.195], [-1.704, 2.213, -0.958], [1.424, 0.129, -2.529], [-0.06, -2.094, -3.656], [-2.584, -1.891, -2.707]]}

CC#CCC(=O)SCN

0.388 eV higher:
{"atoms": ["C", "C", "C", "C", "C", "O", "S", "C", "N", "H", "H", "H", "H", "H", "H", "H", "H", "H"],
 "positions": [[-3.446, 1.389, 0.203], [-2.432, 0.547, -0.365], [-1.605, -0.225, -0.826], [-0.497, -1.08, -1.413], [0.702, -1.061, -0.579], [0.904, -1.897, 0.256], [1.707, 0.313, -0.852], [3.068, -0.033, 0.435], [2.637, 0.103, 1.774], [-4.418, 1.159, -0.291], [-3.567, 1.19, 1.292], [-3.184, 2.429, 0.084], [-0.912, -2.091, -1.483], [-0.339, -0.716, -2.469], [3.799, 0.624, 0.186], [3.353, -1.045, 0.242], [1.919, -0.585, 1.988], [2.257, 1.005, 1.971]]}

Relaxed:
{"atoms": ["C", "C", "C", "C", "C", "O", "S", "C", "N", "H", "H", "H", "H", "H", "H", "H", "H", "H"],
 "positions": [[-3.441, 1.377, 0.204], [-2.424, 0.51, -0.382], [-1.59, -0.209, -0.872], [-0.56, -1.074, -1.442], [0.694, -1.055, -0.577], [0.937, -1.912, 0.238], [1.741, 0.339, -0.862], [3.018, -0.039, 0.409], [2.622, 0.085, 1.777], [-4.407, 1.207, -0.266], [-3.544, 1.183, 1.27], [-3.176, 2.424, 0.072], [-0.904, -2.105, -1.484], [-0.309, -0.741, -2.45], [3.829, 0.647, 0.178], [3.343, -1.056, 0.215], [1.901, -0.59, 1.992], [2.267, 1.01, 1.979]]}

OC(O)Cc1ccco1

Relaxed:
{"atoms": ["O", "C", "O", "C", "C", "C", "C", "C", "O", "H", "H", "H", "H", "H", "H", "H", "H"],
 "positions": [[2.418, -0.026, 0.257], [1.721, -0.289, -0.927], [1.337, 0.897, -1.58], [0.451, -1.103, -0.707], [-0.576, -0.384, 0.087], [-1.828, 0.056, -0.183], [-2.299, 0.708, 1.003], [-1.296, 0.621, 1.905], [-0.232, -0.047, 1.371], [1.784, 0.293, 0.908], [2.418, -0.856, -1.544], [2.125, 1.439, -1.664], [0.733, -2.034, -0.213], [0.021, -1.347, -1.676], [-2.347, -0.061, -1.117], [-3.253, 1.178, 1.159], [-1.178, 0.954, 2.919]]}

6.724 eV higher:
{"atoms": ["O", "C", "O", "C", "C", "C", "C", "C", "O", "H", "H", "H", "H", "H", "H", "H", "H"],
 "positions": [[2.403, -0.046, 0.148], [1.811, -0.388, -0.807], [1.345, 0.935, -1.412], [0.297, -0.936, -0.834], [-0.639, -0.405, -0.096], [-1.77, 0.039, -0.13], [-2.32, 0.73, 0.984], [-1.242, 0.534, 1.716], [-0.216, 0.059, 1.307], [1.988, 0.284, 0.835], [2.474, -0.802, -1.65], [2.227, 1.489, -1.586], [0.757, -2.009, -0.103], [-0.115, -1.286, -1.734], [-2.27, -0.055, -1.124], [-3.325, 1.101, 1.083], [-1.295, 0.924, 2.881]]}

FC(F)(F)O/C=C/C=C/C=C/Cc1ccccc1

10.565 eV higher:
{"atoms": ["F", "C", "F", "F", "O", "C", "C", "C", "C", "C", "C", "C", "C", "C", "C", "C", "C", "C", "H", "H", "H", "H", "H", "H", "H", "H", "H", "H", "H", "H", "H"],
 "positions": [[0.511, 7.013, 3.37], [-0.273, 5.74, 3.092], [-0.544, 5.059, 4.351], [-1.457, 5.858, 2.625], [0.562, 5.031, 2.235], [0.217, 3.761, 1.815], [1.0, 3.192, 1.158], [0.498, 1.812, 0.59], [1.312, 1.001, -0.215], [0.862, -0.246, -0.722], [1.521, -0.955, -1.692], [1.278, -2.45, -1.935], [0.096, -2.935, -1.451], [-0.944, -2.858, -2.157], [-2.354, -3.097, -1.796], [-2.312, -4.053, -0.576], [-1.118, -4.182, 0.094], [0.098, -3.822, -0.273], [-0.587, 3.497, 2.369], [1.914, 3.279, 0.693], [-0.287, 1.348, 0.928], [2.126, 1.551, -0.456], [-0.091, -0.672, -0.404], [2.657, -0.827, -1.868], [1.436, -2.263, -3.194], [2.2, -3.083, -1.705], [-1.086, -2.254, -3.22], [-3.152, -2.791, -2.409], [-3.177, -4.193, -0.33], [-1.327, -4.709, 0.828], [0.795, -3.875, 0.254]]}

Relaxed:
{"atoms": ["F", "C", "F", "F", "O", "C", "C", "C", "C", "C", "C", "C", "C", "C", "C", "C", "C", "C", "H", "H", "H", "H", "H", "H", "H", "H", "H", "H", "H", "H", "H"],
 "positions": [[0.426, 6.902, 3.41], [-0.15, 5.756, 3.119], [-0.399, 5.101, 4.256], [-1.333, 6.002, 2.551], [0.673, 5.07, 2.306], [0.219, 3.824, 1.9], [0.972, 3.092, 1.08], [0.572, 1.782, 0.618], [1.325, 1.03, -0.208], [0.938, -0.283, -0.678], [1.7, -1.02, -1.497], [1.358, -2.388, -2.021], [0.032, -2.915, -1.555], [-1.133, -2.643, -2.271], [-2.367, -3.1, -1.822], [-2.452, -3.838, -0.646], [-1.296, -4.113, 0.078], [-0.065, -3.653, -0.375], [-0.741, 3.517, 2.29], [1.921, 3.493, 0.748], [-0.382, 1.397, 0.96], [2.279, 1.418, -0.549], [-0.016, -0.671, -0.338], [2.653, -0.614, -1.824], [1.379, -2.358, -3.114], [2.152, -3.081, -1.727], [-1.071, -2.068, -3.186], [-3.261, -2.884, -2.391], [-3.409, -4.197, -0.297], [-1.353, -4.689, 0.991], [0.832, -3.867, 0.192]]}